Conformers, computed (isolated molecules, atoms numbered as in the SMILES, hydrogens last, ±0.004 eV)

**CO[C@@H]1[C@@H](NC(=O)N[C@@H]2CCSCCCN2)[N@@]1C(F)(F)F**

| conformer | shape | energy above the lowest (eV) |
| --- | --- | --- |
| 1 | C1-O2-C3-C4 146°; C3-C4-N5-C6 172°; C4-N5-C6-O7 7°; N5-C6-N8-C9 -21°; C6-N8-C9-C10 -168°; hydrogen bond N5-H···N16 1.97 Å | 0.000 |
| 2 | C1-O2-C3-C4 148°; C3-C4-N5-C6 175°; C4-N5-C6-O7 8°; N5-C6-N8-C9 -22°; C6-N8-C9-C10 -165°; hydrogen bond N5-H···N16 1.99 Å | 0.069 |
| 3 | C1-O2-C3-C4 150°; C3-C4-N5-C6 161°; C4-N5-C6-O7 179°; N5-C6-N8-C9 -172°; C6-N8-C9-C10 -82° | 0.071 |
| 4 | C1-O2-C3-C4 -93°; C3-C4-N5-C6 -64°; C4-N5-C6-O7 8°; N5-C6-N8-C9 -168°; C6-N8-C9-C10 -84° | 0.146 |
| 5 | C1-O2-C3-C4 -88°; C3-C4-N5-C6 171°; C4-N5-C6-O7 10°; N5-C6-N8-C9 -21°; C6-N8-C9-C10 -168°; hydrogen bond N5-H···N16 1.97 Å | 0.174 |

**CO[C@@H]1[C@@H](NC(=O)N[C@@H]2CCSCCCN2)[N@]1C(F)(F)F**

| conformer | shape | energy above the lowest (eV) |
| --- | --- | --- |
| 1 | C1-O2-C3-C4 164°; C3-C4-N5-C6 175°; C4-N5-C6-O7 15°; N5-C6-N8-C9 -169°; C6-N8-C9-C10 -82° | 0.000 |
| 2 | C1-O2-C3-C4 161°; C3-C4-N5-C6 -120°; C4-N5-C6-O7 11°; N5-C6-N8-C9 -27°; C6-N8-C9-C10 -172°; hydrogen bond N5-H···N16 2.02 Å | 0.066 |
| 3 | C1-O2-C3-C4 -86°; C3-C4-N5-C6 -161°; C4-N5-C6-O7 16°; N5-C6-N8-C9 -168°; C6-N8-C9-C10 -82° | 0.069 |
| 4 | C1-O2-C3-C4 164°; C3-C4-N5-C6 -170°; C4-N5-C6-O7 13°; N5-C6-N8-C9 -166°; C6-N8-C9-C10 -72° | 0.119 |
| 5 | C1-O2-C3-C4 -86°; C3-C4-N5-C6 -169°; C4-N5-C6-O7 11°; N5-C6-N8-C9 41°; C6-N8-C9-C10 61°; hydrogen bond N5-H···N16 2.00 Å | 0.146 |

**CO[C@@H]1[C@@H](NC(=O)N[C@H]2CCSCCCN2)[N@@]1C(F)(F)F**

| conformer | shape | energy above the lowest (eV) |
| --- | --- | --- |
| 1 | C1-O2-C3-C4 147°; C3-C4-N5-C6 -174°; C4-N5-C6-O7 9°; N5-C6-N8-C9 33°; C6-N8-C9-C10 162°; hydrogen bond N5-H···N16 1.97 Å | 0.000 |
| 2 | C1-O2-C3-C4 -92°; C3-C4-N5-C6 165°; C4-N5-C6-O7 165°; N5-C6-N8-C9 -173°; C6-N8-C9-C10 164° | 0.056 |
| 3 | C1-O2-C3-C4 147°; C3-C4-N5-C6 176°; C4-N5-C6-O7 12°; N5-C6-N8-C9 -22°; C6-N8-C9-C10 175° | 0.059 |
| 4 | C1-O2-C3-C4 -91°; C3-C4-N5-C6 169°; C4-N5-C6-O7 162°; N5-C6-N8-C9 -174°; C6-N8-C9-C10 73° | 0.142 |
| 5 | C1-O2-C3-C4 -94°; C3-C4-N5-C6 -62°; C4-N5-C6-O7 5°; N5-C6-N8-C9 -174°; C6-N8-C9-C10 167° | 0.157 |

**CO[C@@H]1[C@H](NC(=O)N[C@@H]2CCSCCCN2)[N@@]1C(F)(F)F**

| conformer | shape | energy above the lowest (eV) |
| --- | --- | --- |
| 1 | C1-O2-C3-C4 147°; C3-C4-N5-C6 -165°; C4-N5-C6-O7 -14°; N5-C6-N8-C9 -174°; C6-N8-C9-C10 -173° | 0.000 |
| 2 | C1-O2-C3-C4 -96°; C3-C4-N5-C6 90°; C4-N5-C6-O7 11°; N5-C6-N8-C9 -169°; C6-N8-C9-C10 -173° | 0.102 |
| 3 | C1-O2-C3-C4 145°; C3-C4-N5-C6 -157°; C4-N5-C6-O7 -14°; N5-C6-N8-C9 174°; C6-N8-C9-C10 -165° | 0.131 |
| 4 | C1-O2-C3-C4 146°; C3-C4-N5-C6 -174°; C4-N5-C6-O7 -14°; N5-C6-N8-C9 -171°; C6-N8-C9-C10 -73° | 0.187 |
| 5 | C1-O2-C3-C4 145°; C3-C4-N5-C6 -169°; C4-N5-C6-O7 -5°; N5-C6-N8-C9 21°; C6-N8-C9-C10 74°; hydrogen bond N5-H···N16 2.05 Å | 0.248 |

**CS[C@@H]1CCN(C)C[C@@H](CC(=O)c2ccccc2Cl)CO1**

| conformer | shape | energy above the lowest (eV) |
| --- | --- | --- |
| 1 | C1-S2-C3-C4 -178°; C8-C9-C10-C11 -164°; C9-C10-C11-O12 -67°; C10-C11-C13-C14 137° | 0.000 |
| 2 | C1-S2-C3-C4 -173°; C8-C9-C10-C11 63°; C9-C10-C11-O12 28°; C10-C11-C13-C14 140° | 0.041 |
| 3 | C1-S2-C3-C4 -174°; C8-C9-C10-C11 -67°; C9-C10-C11-O12 127°; C10-C11-C13-C14 144° | 0.048 |
| 4 | C1-S2-C3-C4 66°; C8-C9-C10-C11 -62°; C9-C10-C11-O12 -35°; C10-C11-C13-C14 -138° | 0.066 |
| 5 | C1-S2-C3-C4 -178°; C8-C9-C10-C11 -69°; C9-C10-C11-O12 93°; C10-C11-C13-C14 118° | 0.074 |

**C#C[C@@H]1CC(=O)N(CN)C1**

| conformer | shape | energy above the lowest (eV) |
| --- | --- | --- |
| 1 | C5-N7-C8-N9 -74°; N7-C8-N9-H17 62° | 0.000 |
| 2 | C5-N7-C8-N9 -82°; N7-C8-N9-H17 -164° | 0.020 |
| 3 | C5-N7-C8-N9 108°; N7-C8-N9-H17 -60° | 0.029 |
| 4 | C5-N7-C8-N9 76°; N7-C8-N9-H17 -62° | 0.035 |
| 5 | C5-N7-C8-N9 -95°; N7-C8-N9-H17 -59° | 0.044 |